Calculated bond strengths (isolated molecules, 298.15 K, machine-learned potential, ±2 kJ/mol):

**C=CC=CC=CNC(C)=O**

bond: radicals formed, bond dissociation enthalpy (kJ/mol)
C-N: C=CC=CC=C[NH] + C[C]=O (acetyl radical), 303
N-H: C=CC=CC=C[N]C(C)=O + [H] (hydrogen atom), 354
C-C: C=CC=CC=CN[C]=O + [CH3] (methyl radical), 374
C-H: C=[C]C=CC=CNC(C)=O + [H] (hydrogen atom), 404
C-H: [CH2]C(=O)NC=CC=CC=C + [H] (hydrogen atom), 408
C-H: C=CC=C[C]=CNC(C)=O + [H] (hydrogen atom), 417
C-H: C=CC=[C]C=CNC(C)=O + [H] (hydrogen atom), 419
C-H: C=C[C]=CC=CNC(C)=O + [H] (hydrogen atom), 435
C-N: [CH]=CC=CC=C + CC([NH])=O, 466
C-H: C=CC=CC=[C]NC(C)=O + [H] (hydrogen atom), 467
C-H: [CH]=CC=CC=CNC(C)=O + [H] (hydrogen atom), 468
C-C: [CH]=C (vinyl radical) + [CH]=CC=CNC(C)=O, 492
C-C: [CH]=CC=C + [CH]=CNC(C)=O, 500

**C=CC=CC=CO**

O-H: C=CC=CC=C[O] + [H] (hydrogen atom), 299
C-H: C=[C]C=CC=CO + [H] (hydrogen atom), 400
C-H: C=CC=C[C]=CO + [H] (hydrogen atom), 426
C-H: C=CC=[C]C=CO + [H] (hydrogen atom), 432
C-H: C=C[C]=CC=CO + [H] (hydrogen atom), 435
C-H: C=CC=CC=[C]O + [H] (hydrogen atom), 459
C-O: [CH]=CC=CC=C + [OH] (hydroxyl radical), 460
C-H: [CH]=CC=CC=CO + [H] (hydrogen atom), 468
C-C: [CH]=C (vinyl radical) + [CH]=CC=CO, 492
C-C: [CH]=CC=C + [CH]=CO, 498

**C=CC=CC=COC**

C-O: C=CC=CC=C[O] + [CH3] (methyl radical), 210
C-H: C=[C]C=CC=COC + [H] (hydrogen atom), 405
C-H: [CH2]OC=CC=CC=C + [H] (hydrogen atom), 411
C-H: C=CC=C[C]=COC + [H] (hydrogen atom), 415
C-O: [CH]=CC=CC=C + C[O] (methoxy radical), 425
C-H: C=C[C]=CC=COC + [H] (hydrogen atom), 441
C-H: C=CC=[C]C=COC + [H] (hydrogen atom), 441
C-H: C=CC=CC=[C]OC + [H] (hydrogen atom), 460
C-H: [CH]=CC=CC=COC + [H] (hydrogen atom), 468
C-C: [CH]=C (vinyl radical) + [CH]=CC=COC, 492
C-C: [CH]=CC=C + [CH]=COC, 498

**C=CC=CC=COC(C)=O**

C-O: C=CC=CC=C[O] + C[C]=O (acetyl radical), 263
C-C: C=CC=CC=CO[C]=O + [CH3] (methyl radical), 397
C-H: C=[C]C=CC=COC(C)=O + [H] (hydrogen atom), 403
C-H: [CH2]C(=O)OC=CC=CC=C + [H] (hydrogen atom), 411
C-H: C=CC=C[C]=COC(C)=O + [H] (hydrogen atom), 421
C-O: [CH]=CC=CC=C + CC([O])=O, 424
C-H: C=CC=[C]C=COC(C)=O + [H] (hydrogen atom), 433
C-H: C=C[C]=CC=COC(C)=O + [H] (hydrogen atom), 435
C-H: [CH]=CC=CC=COC(C)=O + [H] (hydrogen atom), 468
C-H: C=CC=CC=[C]OC(C)=O + [H] (hydrogen atom), 478
C-C: [CH]=C (vinyl radical) + [CH]=CC=COC(C)=O, 493
C-C: [CH]=CC=C + [CH]=COC(C)=O, 505

**C=CC=CC=COc1ccccc1**

C-O: C=CC=CC=C[O] + [c]1ccccc1 (phenyl radical), 276
C-O: [CH]=CC=CC=C + [O]c1ccccc1 (phenoxy radical), 338
C-H: C=[C]C=CC=COc1ccccc1 + [H] (hydrogen atom), 407
C-H: C=CC=C[C]=COc1ccccc1 + [H] (hydrogen atom), 427
C-H: C=CC=[C]C=COc1ccccc1 + [H] (hydrogen atom), 433
C-H: C=C[C]=CC=COc1ccccc1 + [H] (hydrogen atom), 437
C-H: C=CC=CC=[C]Oc1ccccc1 + [H] (hydrogen atom), 459
C-H: [CH]=CC=CC=COc1ccccc1 + [H] (hydrogen atom), 468
C-H: C=CC=CC=COc1c[c]ccc1 + [H] (hydrogen atom), 471
C-H: C=CC=CC=COc1[c]cccc1 + [H] (hydrogen atom), 473
C-H: C=CC=CC=COc1cc[c]cc1 + [H] (hydrogen atom), 475
C-C: [CH]=C (vinyl radical) + [CH]=CC=COc1ccccc1, 496
C-C: [CH]=CC=C + [CH]=COc1ccccc1, 507

**C=CC=CC=CS**

S-H: C=CC=CC=C[S] + [H] (hydrogen atom), 313
C-S: [CH]=CC=CC=C + [SH] (sulfanyl radical), 367
C-H: C=[C]C=CC=CS + [H] (hydrogen atom), 399
C-H: C=CC=C[C]=CS + [H] (hydrogen atom), 409
C-H: C=CC=[C]C=CS + [H] (hydrogen atom), 417
C-H: C=C[C]=CC=CS + [H] (hydrogen atom), 435
C-H: C=CC=CC=[C]S + [H] (hydrogen atom), 440
C-H: [CH]=CC=CC=CS + [H] (hydrogen atom), 468
C-C: [CH]=C (vinyl radical) + [CH]=CC=CS, 493
C-C: [CH]=CC=C + [CH]=CS, 496

**C=CC=CC=CS(C)(=O)=O**

C-S: C=CC=CC=C[S](=O)=O + [CH3] (methyl radical), 300
C-S: [CH]=CC=CC=C + C[S](=O)=O, 345
C-H: C=[C]C=CC=CS(C)(=O)=O + [H] (hydrogen atom), 401
C-H: C=CC=C[C]=CS(C)(=O)=O + [H] (hydrogen atom), 413
C-H: C=CC=[C]C=CS(C)(=O)=O + [H] (hydrogen atom), 434
C-H: [CH2]S(=O)(=O)C=CC=CC=C + [H] (hydrogen atom), 434
C-H: C=C[C]=CC=CS(C)(=O)=O + [H] (hydrogen atom), 435
C-H: [CH]=CC=CC=CS(C)(=O)=O + [H] (hydrogen atom), 469
C-H: C=CC=CC=[C]S(C)(=O)=O + [H] (hydrogen atom), 470
C-C: [CH]=C (vinyl radical) + [CH]=CC=CS(C)(=O)=O, 495
C-C: [CH]=CC=C + [CH]=CS(C)(=O)=O, 498

**C=CC=CC=CSC**

C-S: C=CC=CC=C[S] + [CH3] (methyl radical), 257
C-S: [CH]=CC=CC=C + C[S], 361
C-H: [CH2]SC=CC=CC=C + [H] (hydrogen atom), 392
C-H: C=[C]C=CC=CSC + [H] (hydrogen atom), 400
C-H: C=CC=C[C]=CSC + [H] (hydrogen atom), 404
C-H: C=CC=[C]C=CSC + [H] (hydrogen atom), 421
C-H: C=CC=CC=[C]SC + [H] (hydrogen atom), 434
C-H: C=C[C]=CC=CSC + [H] (hydrogen atom), 435
C-H: [CH]=CC=CC=CSC + [H] (hydrogen atom), 465
C-C: [CH]=C (vinyl radical) + [CH]=CC=CSC, 487
C-C: [CH]=CC=C + [CH]=CSC, 497